**Bonds broken and formed, computed (isolated molecules, 298.15 K, bond dissociation enthalpies in kJ/mol, machine-learned potential, ±2 kJ/mol)**

CC(=O)Nc1nncc(Cl)n1 + hydrogen ([H][H]) -> Nc1nncc(Cl)n1 + acetaldehyde (CC=O): ΔH 6 kJ/mol
  broken: N-C in CC(=O)Nc1nncc(Cl)n1 382, H-H in hydrogen ([H][H]) 435
  formed: N-H in Nc1nncc(Cl)n1 438, C-H in acetaldehyde (CC=O) 373